**Calculated geometry and vibrations (isolated molecules, Å, at the energy minimum)**

**CCO[C@@H]1CC[C@@H](N)[C@@]2(C(C)(C)C)CC[C@H]12, C14H27NO**

43
CCO[C@@H]1CC[C@@H](N)[C@@]2(C(C)(C)C)CC[C@H]12 C14H27NO
C 2.762 2.993 -0.999
C 1.926 2.584 0.189
O 1.893 1.170 0.239
C 1.114 0.676 1.319
C 1.549 -0.782 1.587
C 0.401 -1.724 1.991
C -0.814 -1.820 1.029
N -1.999 -2.071 1.857
C -0.972 -0.510 0.215
C -0.561 -0.730 -1.282
C -1.607 -1.667 -1.908
C -0.540 0.555 -2.119
C 0.814 -1.380 -1.490
C -2.289 0.346 0.280
C -1.442 1.609 0.595
C -0.376 0.620 1.091
H 3.770 2.593 -0.908
H 2.325 2.614 -1.921
H 2.821 4.079 -1.064
H 2.358 2.971 1.120
H 0.912 2.988 0.106
H 1.323 1.297 2.200
H 2.034 -1.145 0.687
H 2.305 -0.802 2.372
H 0.015 -1.411 2.964
H 0.814 -2.725 2.135
H -0.633 -2.653 0.347
H -2.791 -2.301 1.267
H -1.834 -2.879 2.446
H -1.621 -2.645 -1.425
H -2.612 -1.250 -1.856
H -1.368 -1.828 -2.960
H 0.209 1.252 -1.746
H -0.270 0.298 -3.145
H -1.508 1.052 -2.152
H 1.615 -0.689 -1.240
H 0.942 -2.298 -0.917
H 0.915 -1.641 -2.545
H -2.911 0.377 -0.612
H -2.895 0.066 1.139
H -1.172 2.155 -0.302
H -1.841 2.303 1.333
H -0.758 0.353 2.084

Frequencies (harmonic, cm-1): 62, 65, 92, 119, 142, 179, 200, 206, 224, 248, 254, 263, 289, 307, 317, 336, 344, 358, 366, 377, 399, 430, 441, 464, 500, 505, 517, 565, 631, 652, 716, 762, 818, 822, 848, 879, 885, 905, 922, 937, 946, 950, 951, 966, 995, 1020, 1029, 1046, 1057, 1064, 1080, 1105, 1109, 1136, 1151, 1161, 1166, 1182, 1190, 1212, 1230, 1243, 1251, 1254, 1259, 1270, 1282, 1302, 1305, 1338, 1347, 1352, 1363, 1384, 1389, 1396, 1404, 1409, 1411, 1430, 1436, 1452, 1485, 1491, 1491, 1494, 1496, 1505, 1507, 1508, 1517, 1521, 1527, 1536, 1544, 1652, 2968, 2989, 2995, 3023, 3027, 3031, 3032, 3033, 3038, 3046, 3065, 3070, 3073, 3080, 3098, 3100, 3104, 3114, 3126, 3130, 3131, 3137, 3142, 3150, 3157, 3477, 3564
Zero-point energy: 249.5 kcal/mol
Entropy at 298.15 K (vibrations below 60 cm^-1 counted as 60): 529.3 J/(mol K)
Rotational constants (GHz): 0.732, 0.451, 0.393

**CCO[C@@H]1CC[C@H](N)[C@@]2(C(C)(C)C)CC[C@H]12, C14H27NO**

43
CCO[C@@H]1CC[C@H](N)[C@@]2(C(C)(C)C)CC[C@H]12 C14H27NO
C -2.604 -1.551 2.773
C -2.881 -0.955 1.414
O -1.700 -0.320 0.968
C -1.842 0.333 -0.277
C -1.826 -0.609 -1.501
C -0.431 -1.082 -1.958
C 0.698 -0.028 -2.020
N 1.923 -0.714 -2.433
C 0.755 0.748 -0.685
C 1.506 0.027 0.499
C 3.028 0.128 0.282
C 1.218 0.672 1.864
C 1.214 -1.472 0.649
C 1.122 2.280 -0.674
C -0.215 2.599 0.055
C -0.706 1.278 -0.547
H -1.799 -2.281 2.709
H -3.493 -2.048 3.159
H -2.307 -0.773 3.473
H -3.189 -1.736 0.711
H -3.694 -0.221 1.468
H -2.795 0.880 -0.274
H -2.303 -0.058 -2.316
H -2.449 -1.486 -1.320
H -0.101 -1.896 -1.323
H -0.539 -1.506 -2.961
H 0.403 0.722 -2.769
H 1.756 -1.182 -3.316
H 2.658 -0.038 -2.603
H 3.530 -0.249 1.175
H 3.368 1.151 0.129
H 3.347 -0.481 -0.559
H 1.755 0.105 2.626
H 1.577 1.699 1.918
H 0.158 0.642 2.107
H 1.776 -1.838 1.512
H 1.556 -2.025 -0.222
H 0.161 -1.665 0.831
H 2.038 2.576 -0.171
H 1.121 2.693 -1.684
H -0.115 2.605 1.133
H -0.747 3.493 -0.265
H -0.931 1.585 -1.576

Frequencies (harmonic, cm-1): 45, 63, 83, 125, 137, 180, 189, 201, 250, 258, 271, 280, 286, 314, 328, 333, 345, 362, 365, 394, 406, 414, 430, 448, 481, 498, 524, 605, 622, 626, 730, 786, 814, 823, 852, 859, 887, 909, 921, 929, 944, 949, 957, 965, 983, 1010, 1024, 1041, 1058, 1070, 1079, 1101, 1117, 1131, 1152, 1159, 1166, 1190, 1191, 1199, 1233, 1239, 1245, 1249, 1254, 1268, 1276, 1294, 1306, 1340, 1344, 1370, 1375, 1387, 1390, 1395, 1395, 1412, 1418, 1429, 1449, 1467, 1483, 1489, 1490, 1493, 1499, 1506, 1508, 1510, 1523, 1529, 1530, 1535, 1551, 1652, 2929, 2966, 2979, 2986, 3020, 3023, 3031, 3034, 3036, 3041, 3047, 3052, 3078, 3079, 3096, 3103, 3111, 3128, 3132, 3136, 3140, 3152, 3155, 3159, 3173, 3479, 3564
Zero-point energy: 249.5 kcal/mol
Entropy at 298.15 K (vibrations below 60 cm^-1 counted as 60): 529.1 J/(mol K)
Rotational constants (GHz): 0.709, 0.444, 0.409

**CCO[C@H]1CC[C@H](N)CC1, C8H17NO**

27
CCO[C@H]1CC[C@H](N)CC1 C8H17NO
C 2.260 2.792 2.054
C 1.093 1.859 1.840
O 1.120 1.426 0.495
C 0.047 0.566 0.149
C -0.056 0.565 -1.365
C -1.162 -0.369 -1.842
C -0.954 -1.785 -1.326
N -2.075 -2.624 -1.741
C -0.864 -1.773 0.192
C 0.252 -0.851 0.673
H 2.198 3.639 1.374
H 3.198 2.271 1.872
H 2.263 3.165 3.078
H 1.160 1.007 2.524
H 0.145 2.372 2.041
H -0.885 0.970 0.570
H -0.230 1.583 -1.713
H 0.909 0.247 -1.768
H -2.135 -0.019 -1.487
H -1.204 -0.374 -2.934
H 0.008 -2.146 -1.717
H -2.138 -2.650 -2.751
H -1.932 -3.578 -1.435
H -0.701 -2.788 0.563
H -1.829 -1.442 0.586
H 1.219 -1.206 0.308
H 0.294 -0.855 1.762

Frequencies (harmonic, cm-1): 36, 65, 103, 177, 221, 245, 254, 277, 300, 324, 361, 436, 473, 489, 505, 621, 798, 802, 823, 857, 903, 910, 915, 975, 981, 1043, 1063, 1068, 1089, 1123, 1136, 1147, 1162, 1176, 1190, 1225, 1270, 1280, 1284, 1307, 1336, 1341, 1346, 1349, 1394, 1397, 1410, 1419, 1428, 1444, 1488, 1492, 1493, 1500, 1509, 1510, 1534, 1656, 2946, 2961, 2987, 3025, 3026, 3028, 3034, 3038, 3050, 3070, 3074, 3091, 3096, 3129, 3136, 3491, 3577
Zero-point energy: 156.1 kcal/mol
Entropy at 298.15 K (vibrations below 60 cm^-1 counted as 60): 425.9 J/(mol K)
Rotational constants (GHz): 3.811, 0.597, 0.541

**CCO[C@@H]1CC[C@@H](/N=C\c2cnco2)C[C@@H]1COc1ccnnn1, C16H21N5O3**

45
CCO[C@@H]1CC[C@@H](/N=C\c2cnco2)C[C@@H]1COc1ccnnn1 C16H21N5O3
C -1.388 0.710 -4.568
C -0.016 0.344 -4.040
O 0.024 0.422 -2.622
C 0.249 -0.815 -1.959
C -0.972 -1.726 -2.005
C -2.157 -1.112 -1.269
C -1.808 -0.760 0.175
N -1.538 -1.993 0.906
C -1.758 -2.047 2.159
C -2.263 -1.018 3.062
C -2.490 0.326 3.073
N -2.967 0.708 4.315
C -3.004 -0.394 4.986
O -2.594 -1.484 4.315
C -0.571 0.143 0.216
C 0.613 -0.485 -0.516
C 1.832 0.409 -0.478
O 2.244 0.486 0.903
C 3.323 1.212 1.174
C 3.727 1.322 2.505
C 4.847 2.082 2.699
N 5.509 2.677 1.684
N 5.070 2.528 0.463
N 3.983 1.804 0.188
H -1.380 0.731 -5.658
H -2.138 -0.008 -4.241
H -1.675 1.695 -4.206
H 0.267 -0.661 -4.367
H 0.732 1.038 -4.426
H 1.101 -1.320 -2.434
H -0.708 -2.677 -1.538
H -1.238 -1.937 -3.042
H -2.470 -0.196 -1.775
H -3.002 -1.801 -1.278
H -2.657 -0.230 0.618
H -1.553 -2.990 2.661
H -2.327 1.046 2.293
H -3.321 -0.539 6.003
H -0.819 1.093 -0.263
H -0.290 0.349 1.249
H 0.869 -1.429 -0.028
H 1.615 1.410 -0.845
H 2.650 -0.002 -1.070
H 3.185 0.840 3.304
H 5.267 2.250 3.679

Frequencies (harmonic, cm-1): 18, 25, 28, 36, 43, 57, 69, 85, 110, 127, 138, 160, 167, 197, 214, 218, 233, 253, 294, 321, 341, 360, 373, 402, 420, 448, 498, 504, 563, 583, 597, 625, 653, 660, 677, 680, 717, 759, 793, 796, 821, 846, 858, 860, 866, 873, 877, 892, 930, 938, 946, 950, 986, 990, 1004, 1005, 1013, 1018, 1040, 1049, 1058, 1076, 1098, 1110, 1133, 1135, 1140, 1150, 1167, 1169, 1173, 1189, 1192, 1208, 1238, 1244, 1274, 1281, 1291, 1313, 1330, 1336, 1340, 1345, 1362, 1365, 1375, 1377, 1393, 1402, 1410, 1412, 1425, 1431, 1436, 1463, 1479, 1485, 1494, 1496, 1506, 1514, 1523, 1529, 1584, 1604, 1621, 1682, 2982, 3012, 3022, 3039, 3042, 3044, 3048, 3052, 3065, 3067, 3087, 3094, 3097, 3120, 3121, 3128, 3130, 3204, 3226, 3284, 3289
Zero-point energy: 232.3 kcal/mol
Entropy at 298.15 K (vibrations below 60 cm^-1 counted as 60): 651.7 J/(mol K)
Rotational constants (GHz): 0.217, 0.163, 0.101

**CCO[C@@H]1CC[C@@H](/N=C\c2cnco2)C[C@H]1COc1ccnnn1, C16H21N5O3**

45
CCO[C@@H]1CC[C@@H](/N=C\c2cnco2)C[C@H]1COc1ccnnn1 C16H21N5O3
C 3.500 -0.030 3.454
C 3.184 -0.225 1.991
O 1.909 0.338 1.740
C 1.478 0.198 0.398
C 2.094 1.255 -0.510
C 1.540 1.159 -1.926
C 0.025 1.303 -1.923
N -0.473 1.133 -3.277
C -1.542 1.725 -3.641
C -2.422 2.608 -2.883
C -2.640 2.991 -1.593
N -3.708 3.870 -1.541
C -4.083 3.976 -2.772
O -3.371 3.248 -3.649
C -0.592 0.234 -1.023
C -0.043 0.308 0.400
C -0.685 -0.723 1.304
O -0.344 -2.023 0.775
C -0.832 -3.083 1.411
C -0.512 -4.350 0.924
C -1.059 -5.386 1.630
N -1.843 -5.196 2.712
N -2.096 -3.979 3.110
N -1.603 -2.912 2.476
H 4.470 -0.463 3.691
H 3.524 1.031 3.697
H 2.744 -0.509 4.072
H 3.167 -1.290 1.734
H 3.946 0.256 1.369
H 1.753 -0.801 0.032
H 1.873 2.236 -0.081
H 3.179 1.148 -0.525
H 1.788 0.192 -2.372
H 1.980 1.926 -2.564
H -0.224 2.297 -1.532
H -1.872 1.570 -4.665
H -2.125 2.689 -0.700
H -4.885 4.571 -3.170
H -0.368 -0.743 -1.455
H -1.680 0.334 -1.008
H -0.291 1.284 0.835
H -0.311 -0.646 2.321
H -1.770 -0.622 1.318
H 0.115 -4.482 0.056
H -0.893 -6.418 1.359

Frequencies (harmonic, cm-1): 15, 24, 32, 33, 41, 50, 66, 82, 101, 111, 144, 161, 190, 194, 216, 224, 248, 259, 262, 315, 332, 360, 386, 404, 431, 458, 468, 479, 546, 562, 570, 581, 614, 653, 674, 677, 696, 780, 795, 806, 824, 856, 859, 860, 868, 886, 904, 914, 931, 937, 944, 952, 989, 994, 1005, 1017, 1022, 1039, 1047, 1064, 1076, 1077, 1106, 1121, 1135, 1140, 1155, 1159, 1168, 1168, 1179, 1189, 1190, 1204, 1248, 1262, 1273, 1284, 1289, 1299, 1307, 1327, 1336, 1342, 1345, 1354, 1363, 1382, 1394, 1403, 1408, 1410, 1418, 1428, 1446, 1462, 1492, 1492, 1498, 1508, 1509, 1510, 1529, 1534, 1584, 1604, 1621, 1683, 2984, 2990, 2992, 3012, 3029, 3033, 3036, 3039, 3050, 3070, 3084, 3088, 3093, 3126, 3130, 3136, 3138, 3204, 3226, 3284, 3287
Zero-point energy: 232.2 kcal/mol
Entropy at 298.15 K (vibrations below 60 cm^-1 counted as 60): 654.0 J/(mol K)
Rotational constants (GHz): 0.293, 0.121, 0.098

**CCO[C@@H]1CC[C@@H](NC(=O)N2CCN[C@H]2[N+](=O)[O-])CNC1, C12H23N5O4**

44
CCO[C@@H]1CC[C@@H](NC(=O)N2CCN[C@H]2[N+](=O)[O-])CNC1 C12H23N5O4
C -4.654 -3.201 -1.746
C -3.670 -2.093 -2.033
O -3.632 -1.240 -0.907
C -2.918 -0.029 -1.113
C -1.431 -0.274 -1.381
C -0.791 -1.191 -0.338
C -0.240 -0.494 0.900
N 1.068 0.080 0.575
C 1.943 0.353 1.582
O 1.682 0.241 2.765
N 3.202 0.782 1.151
C 4.223 1.179 2.119
C 4.633 2.543 1.583
N 4.423 2.454 0.127
C 3.435 1.442 -0.089
N 3.967 0.407 -1.127
O 5.159 0.346 -1.356
O 3.112 -0.316 -1.620
C -1.151 0.612 1.471
N -2.586 0.423 1.369
C -3.188 0.829 0.114
H -4.707 -3.888 -2.589
H -4.346 -3.759 -0.863
H -5.646 -2.791 -1.565
H -2.678 -2.511 -2.236
H -3.975 -1.520 -2.917
H -3.349 0.486 -1.983
H -0.921 0.692 -1.425
H -1.320 -0.717 -2.371
H -1.538 -1.919 -0.022
H 0.021 -1.767 -0.788
H -0.086 -1.246 1.678
H 1.469 -0.171 -0.316
H 5.054 0.473 2.103
H 3.779 1.198 3.109
H 3.989 3.321 1.991
H 5.668 2.801 1.794
H 5.275 2.177 -0.345
H 2.510 1.780 -0.554
H -0.877 0.755 2.515
H -0.912 1.543 0.953
H -2.879 -0.507 1.635
H -4.270 0.869 0.249
H -2.849 1.846 -0.098

Frequencies (harmonic, cm-1): 14, 25, 34, 50, 54, 73, 82, 91, 94, 119, 136, 177, 192, 211, 230, 256, 272, 291, 316, 324, 340, 346, 395, 417, 429, 453, 508, 520, 554, 571, 577, 634, 651, 672, 719, 727, 773, 779, 814, 824, 831, 860, 865, 881, 912, 925, 928, 953, 956, 975, 989, 1024, 1036, 1048, 1056, 1089, 1118, 1136, 1154, 1158, 1170, 1178, 1187, 1190, 1203, 1210, 1232, 1261, 1263, 1266, 1282, 1302, 1309, 1334, 1344, 1348, 1354, 1365, 1369, 1377, 1381, 1391, 1400, 1403, 1405, 1406, 1414, 1420, 1442, 1473, 1479, 1492, 1493, 1497, 1503, 1507, 1510, 1516, 1527, 1533, 1561, 1624, 1752, 2965, 2986, 3022, 3031, 3034, 3037, 3043, 3044, 3049, 3052, 3070, 3081, 3088, 3094, 3098, 3101, 3129, 3135, 3137, 3157, 3532, 3554, 3562
Zero-point energy: 237.8 kcal/mol
Entropy at 298.15 K (vibrations below 60 cm^-1 counted as 60): 632.3 J/(mol K)
Rotational constants (GHz): 0.632, 0.139, 0.124